# Enthalpies of isomers of C8H12O4S (computed, isolated molecules, 298.15 K, ±1 kJ/mol)

isomer,ΔH relative to the lowest isomer listed (kJ/mol)
C=C/C=C(/C(=O)CCO)S(C)(=O)=O,6.9
C=C/C=C(\C(=O)CCO)S(C)(=O)=O,0.0